**Acidities, calculated (isolated molecules, 298.15 K, from a machine-learned potential, ±0.02 eV)**

CS(=O)(=O)CC=CC(=O)CC(N)=O:

ion formed	atom	deprotonation enthalpy (eV)
CS(=O)(=O)[CH-]C=CC(=O)CC(N)=O	C	14.115
CS(=O)(=O)CC=CC(=O)[CH-]C(N)=O	C	14.484
CS(=O)(=O)CC=CC(=O)CC([NH-])=O	N	14.917
[CH2-]S(=O)(=O)CC=CC(=O)CC(N)=O	C	15.210

CS(=O)(=O)CC=CC(=O)CCN:

ion formed	atom	deprotonation enthalpy (eV)
CS(=O)(=O)[CH-]C=CC(=O)CCN	C	14.482
CS(=O)(=O)CC=CC(=O)[CH-]CN	C	14.894
[CH2-]S(=O)(=O)CC=CC(=O)CCN	C	15.611

CS(=O)(=O)CC=CC(=O)CCl:

ion formed	atom	deprotonation enthalpy (eV)
CS(=O)(=O)[CH-]C=CC(=O)CCl	C	14.233
CS(=O)(=O)CC=CC(=O)[CH-]Cl	C	14.675
[CH2-]S(=O)(=O)CC=CC(=O)CCl	C	15.397

CS(=O)(=O)CC=CC(=O)CF:

ion formed	atom	deprotonation enthalpy (eV)
CS(=O)(=O)[CH-]C=CC(=O)CF	C	14.289
CS(=O)(=O)CC=CC(=O)[CH-]F	C	14.813
[CH2-]S(=O)(=O)CC=CC(=O)CF	C	15.503

CS(=O)(=O)CC=CC(=O)CO:

ion formed	atom	deprotonation enthalpy (eV)
CS(=O)(=O)[CH-]C=CC(=O)CO	C	14.205
CS(=O)(=O)CC=CC(=O)[CH-]O	C	14.599
CS(=O)(=O)CC=CC(=O)C[O-]	O	15.268
[CH2-]S(=O)(=O)CC=CC(=O)CO	C	15.373

CS(=O)(=O)CC=CC(=O)CS(C)(=O)=O:

ion formed	atom	deprotonation enthalpy (eV)
CS(=O)(=O)[CH-]C=CC(=O)CS(C)(=O)=O	C	14.082
CS(=O)(=O)[CH-]C(=O)C=CCS(C)(=O)=O	C	14.283
[CH2-]S(=O)(=O)CC(=O)C=CCS(C)(=O)=O	C	15.131
[CH2-]S(=O)(=O)CC=CC(=O)CS(C)(=O)=O	C	15.379

CS(=O)(=O)CC=CC(=O)C[N+](=O)[O-]:

ion formed	atom	deprotonation enthalpy (eV)
CS(=O)(=O)CC=CC(=O)[CH-][N+](=O)[O-]	C	13.816
CS(=O)(=O)[CH-]C=CC(=O)C[N+](=O)[O-]	C	13.974
[CH2-]S(=O)(=O)CC=CC(=O)C[N+](=O)[O-]	C	15.373

CS(=O)(=O)CC=CC(=O)Cc1ccccc1:

ion formed	atom	deprotonation enthalpy (eV)
CS(=O)(=O)[CH-]C=CC(=O)Cc1ccccc1	C	14.447
CS(=O)(=O)CC=CC(=O)[CH-]c1ccccc1	C	14.470
[CH2-]S(=O)(=O)CC=CC(=O)Cc1ccccc1	C	15.469

CSCC(=O)C=CCC#N:

ion formed	atom	deprotonation enthalpy (eV)
CSCC(=O)C=C[CH-]C#N	C	14.329
CS[CH-]C(=O)C=CCC#N	C	15.049

CSCC(=O)C=CCC(=O)O:

ion formed	atom	deprotonation enthalpy (eV)
CSCC(=O)C=C[CH-]C(=O)O	C	14.380
CS[CH-]C(=O)C=CCC(=O)O	C	14.383
CSCC(=O)C=CCC(=O)[O-]	O	14.497

CSCC(=O)C=CCC(C)(C)C:

ion formed	atom	deprotonation enthalpy (eV)
CS[CH-]C(=O)C=CCC(C)(C)C	C	15.293

CSCC(=O)C=CCC(C)C:

ion formed	atom	deprotonation enthalpy (eV)
CS[CH-]C(=O)C=CCC(C)C	C	15.419